## Calculated bond dissociation enthalpies (gas phase, 298.15 K, machine-learned potential, ±2 kJ/mol)

### CC(=O)Nc1ccc2c(C(=O)O)c[nH]c2c1

| bond | radicals formed | bond dissociation enthalpy (kJ/mol) |
| --- | --- | --- |
| C-C | [CH3] + O=[C]Nc1ccc2c(C(=O)O)c[nH]c2c1 | 368.4 |
| C-N | C[C]=O + [NH]c1ccc2c(C(=O)O)c[nH]c2c1 | 344.0 |
| C-N | CC([NH])=O + O=C(O)c1c[nH]c2c[c]ccc12 | 463.7 |
| C-C | CC(=O)Nc1ccc2[c]c[nH]c2c1 + O=[C]O | 489.7 |
| C-O | CC(=O)Nc1ccc2c([C]=O)c[nH]c2c1 + [OH] | 455.7 |
| C-H | [CH2]C(=O)Nc1ccc2c(C(=O)O)c[nH]c2c1 + [H] | 408.7 |
| N-H | CC(=O)[N]c1ccc2c(C(=O)O)c[nH]c2c1 + [H] | 397.1 |
| C-H | CC(=O)Nc1[c]cc2c(C(=O)O)c[nH]c2c1 + [H] | 473.7 |
| C-H | CC(=O)Nc1c[c]c2c(C(=O)O)c[nH]c2c1 + [H] | 481.0 |
| O-H | CC(=O)Nc1ccc2c(C([O])=O)c[nH]c2c1 + [H] | 459.0 |
| C-H | CC(=O)Nc1ccc2c(C(=O)O)[c][nH]c2c1 + [H] | 503.8 |
| N-H | CC(=O)Nc1ccc2c(c1)[N]C=C2C(=O)O + [H] | 391.2 |
| C-H | CC(=O)Nc1[c]c2[nH]cc(C(=O)O)c2cc1 + [H] | 478.2 |

### C#CCSCOC(C)=O

| bond | radicals formed | bond dissociation enthalpy (kJ/mol) |
| --- | --- | --- |
| C-C | [C]#C + [CH2]SCOC(C)=O | 488.3 |
| C-S | C#C[CH2] + CC(=O)OC[S] | 254.6 |
| C-S | C#CC[S] + [CH2]OC(C)=O | 308.3 |
| C-O | C#CCS[CH2] + CC([O])=O | 338.6 |
| C-O | C#CCSC[O] + C[C]=O | 405.3 |
| C-C | C#CCSCO[C]=O + [CH3] | 393.7 |
| C-H | [C]#CCSCOC(C)=O + [H] | 558.6 |
| C-H | C#C[CH]SCOC(C)=O + [H] | 350.2 |
| C-H | C#CCS[CH]OC(C)=O + [H] | 396.6 |
| C-H | C#CCSCOC([CH2])=O + [H] | 412.2 |

### N#Cc1ccc(C(=O)CCC=O)cc1

| bond | radicals formed | bond dissociation enthalpy (kJ/mol) |
| --- | --- | --- |
| C-C | [C]#N + O=CCCC(=O)c1cc[c]cc1 | 555.8 |
| C-C | N#Cc1cc[c]cc1 + O=[C]CCC=O | 412.4 |
| C-C | N#Cc1ccc([C]=O)cc1 + [CH2]CC=O | 360.3 |
| C-C | [CH2]C(=O)c1ccc(C#N)cc1 + [CH2]C=O | 329.1 |
| C-C | [CH2]CC(=O)c1ccc(C#N)cc1 + [CH]=O | 355.2 |
| C-H | N#Cc1[c]cc(C(=O)CCC=O)cc1 + [H] | 479.9 |
| C-H | N#Cc1c[c]c(C(=O)CCC=O)cc1 + [H] | 470.4 |
| C-H | N#Cc1ccc(C(=O)[CH]CC=O)cc1 + [H] | 388.9 |
| C-H | N#Cc1ccc(C(=O)C[CH]C=O)cc1 + [H] | 383.7 |
| C-H | N#Cc1ccc(C(=O)CC[C]=O)cc1 + [H] | 378.2 |

### C#CCCOC=CSC

| bond | radicals formed | bond dissociation enthalpy (kJ/mol) |
| --- | --- | --- |
| C-C | [C]#C + [CH2]COC=CSC | 522.3 |
| C-C | C#C[CH2] + [CH2]OC=CSC | 323.1 |
| C-O | C#CC[CH2] + CSC=C[O] | 232.4 |
| C-O | C#CCC[O] + [CH]=CSC | 416.0 |
| C-S | [CH]=COCCC#C + C[S] | 353.9 |
| C-S | C#CCCOC=C[S] + [CH3] | 258.3 |
| C-H | [C]#CCCOC=CSC + [H] | 558.1 |
| C-H | C#C[CH]COC=CSC + [H] | 373.7 |
| C-H | C#CC[CH]OC=CSC + [H] | 407.7 |
| C-H | C#CCCO[C]=CSC + [H] | 451.8 |
| C-H | C#CCCOC=[C]SC + [H] | 425.1 |
| C-H | C#CCCOC=CS[CH2] + [H] | 393.9 |

### C1CCNSCC1

| bond | radicals formed | bond dissociation enthalpy (kJ/mol) |
| --- | --- | --- |
| C-H | [CH]1CCNSCC1 + [H] | 409.3 |
| C-H | [CH]1CCCSNC1 + [H] | 403.3 |
| C-H | [CH]1CCCCSN1 + [H] | 383.0 |
| N-H | C1CC[N]SCC1 + [H] | 360.2 |
| C-H | [CH]1CCCCNS1 + [H] | 379.8 |
| C-H | [CH]1CCCNSC1 + [H] | 402.6 |

### C=CC1CCC(F)C1

| bond | radicals formed | bond dissociation enthalpy (kJ/mol) |
| --- | --- | --- |
| C-C | [CH]=C + FC1C[CH]CC1 | 408.8 |
| C-F | C=CC1C[CH]CC1 + [F] | 471.9 |
| C-H | [CH]=CC1CCC(F)C1 + [H] | 465.9 |
| C-H | C=[C]C1CCC(F)C1 + [H] | 452.4 |
| C-H | C=C[C]1CCC(F)C1 + [H] | 342.2 |
| C-H | C=CC1[CH]CC(F)C1 + [H] | 407.0 |
| C-H | C=CC1C[CH]C(F)C1 + [H] | 408.2 |
| C-H | C=CC1CC[C](F)C1 + [H] | 415.5 |
| C-H | C=CC1[CH]C(F)CC1 + [H] | 410.3 |